Bond dissociation enthalpy by substituent (computed, isolated molecules, 298.15 K, ±0.02 eV)

{"substituent": "propargyl", "molecule": "C#CCCN(C=O)CO", "product": "C#CCC[N]C=O + [CH2]O", "bond_dissociation_enthalpy_ev": 4.148}
{"substituent": "trifluoromethyl", "molecule": "O=CN(CO)CC(F)(F)F", "product": "O=C[N]CC(F)(F)F + [CH2]O", "bond_dissociation_enthalpy_ev": 4.143}
{"substituent": "fluoro", "molecule": "O=CN(CO)CF", "product": "O=C[N]CF + [CH2]O", "bond_dissociation_enthalpy_ev": 4.232}
{"substituent": "2-furyl", "molecule": "O=CN(CO)Cc1ccco1", "product": "O=C[N]Cc1ccco1 + [CH2]O", "bond_dissociation_enthalpy_ev": 4.185}
{"substituent": "2-oxopropyl", "molecule": "CC(=O)CCN(C=O)CO", "product": "CC(=O)CC[N]C=O + [CH2]O", "bond_dissociation_enthalpy_ev": 4.244}
{"substituent": "difluoromethyl", "molecule": "O=CN(CO)CC(F)F", "product": "O=C[N]CC(F)F + [CH2]O", "bond_dissociation_enthalpy_ev": 4.225}
{"substituent": "cyclobutyl", "molecule": "O=CN(CO)CC1CCC1", "product": "O=C[N]CC1CCC1 + [CH2]O", "bond_dissociation_enthalpy_ev": 4.126}
{"substituent": "benzyl", "molecule": "O=CN(CO)CCc1ccccc1", "product": "O=C[N]CCc1ccccc1 + [CH2]O", "bond_dissociation_enthalpy_ev": 4.186}
{"substituent": "bromo", "molecule": "O=CN(CO)CBr", "product": "O=C[N]CBr + [CH2]O", "bond_dissociation_enthalpy_ev": 4.278}
{"substituent": "isopropyl", "molecule": "CC(C)CN(C=O)CO", "product": "CC(C)C[N]C=O + [CH2]O", "bond_dissociation_enthalpy_ev": 4.137}
{"substituent": "methoxymethyl", "molecule": "COCCN(C=O)CO", "product": "COCC[N]C=O + [CH2]O", "bond_dissociation_enthalpy_ev": 4.283}
{"substituent": "methylsulfonyl", "molecule": "CS(=O)(=O)CN(C=O)CO", "product": "CS(=O)(=O)C[N]C=O + [CH2]O", "bond_dissociation_enthalpy_ev": 4.334}
{"substituent": "H", "molecule": "CN(C=O)CO", "product": "C[N]C=O + [CH2]O", "bond_dissociation_enthalpy_ev": 4.104}

{"substituent": "phenyl", "molecule": "NC(C(=O)OCC=O)c1ccccc1", "product": "NC([C]=O)c1ccccc1 + [O]CC=O", "bond_dissociation_enthalpy_ev": 4.334}
{"substituent": "aminomethyl", "molecule": "NCC(N)C(=O)OCC=O", "product": "NCC(N)[C]=O + [O]CC=O", "bond_dissociation_enthalpy_ev": 4.300}
{"substituent": "hydroxy", "molecule": "NC(O)C(=O)OCC=O", "product": "NC(O)[C]=O + [O]CC=O", "bond_dissociation_enthalpy_ev": 4.378}
{"substituent": "ethynyl", "molecule": "C#CC(N)C(=O)OCC=O", "product": "C#CC(N)[C]=O + [O]CC=O", "bond_dissociation_enthalpy_ev": 4.321}
{"substituent": "acetamido", "molecule": "CC(=O)NC(N)C(=O)OCC=O", "product": "CC(=O)NC(N)[C]=O + [O]CC=O", "bond_dissociation_enthalpy_ev": 4.378}
{"substituent": "tert-butyl", "molecule": "CC(C)(C)C(N)C(=O)OCC=O", "product": "CC(C)(C)C(N)[C]=O + [O]CC=O", "bond_dissociation_enthalpy_ev": 4.303}
{"substituent": "methoxy", "molecule": "COC(N)C(=O)OCC=O", "product": "COC(N)[C]=O + [O]CC=O", "bond_dissociation_enthalpy_ev": 4.312}
{"substituent": "vinyl", "molecule": "C=CC(N)C(=O)OCC=O", "product": "C=CC(N)[C]=O + [O]CC=O", "bond_dissociation_enthalpy_ev": 4.282}
{"substituent": "fluoro", "molecule": "NC(F)C(=O)OCC=O", "product": "NC(F)[C]=O + [O]CC=O", "bond_dissociation_enthalpy_ev": 4.332}
{"substituent": "nitro", "molecule": "NC(C(=O)OCC=O)[N+](=O)[O-]", "product": "NC([C]=O)[N+](=O)[O-] + [O]CC=O", "bond_dissociation_enthalpy_ev": 4.397}
{"substituent": "mercapto", "molecule": "NC(S)C(=O)OCC=O", "product": "NC(S)[C]=O + [O]CC=O", "bond_dissociation_enthalpy_ev": 4.346}
{"substituent": "methyl", "molecule": "CC(N)C(=O)OCC=O", "product": "CC(N)[C]=O + [O]CC=O", "bond_dissociation_enthalpy_ev": 4.318}
{"substituent": "carboxy", "molecule": "NC(C(=O)O)C(=O)OCC=O", "product": "NC([C]=O)C(=O)O + [O]CC=O", "bond_dissociation_enthalpy_ev": 4.369}
{"substituent": "amino", "molecule": "NC(N)C(=O)OCC=O", "product": "NC(N)[C]=O + [O]CC=O", "bond_dissociation_enthalpy_ev": 4.296}
{"substituent": "ethyl", "molecule": "CCC(N)C(=O)OCC=O", "product": "CCC(N)[C]=O + [O]CC=O", "bond_dissociation_enthalpy_ev": 4.328}
{"substituent": "H", "molecule": "NCC(=O)OCC=O", "product": "NC[C]=O + [O]CC=O", "bond_dissociation_enthalpy_ev": 4.318}
{"substituent": "methoxycarbonyl", "molecule": "COC(=O)C(N)C(=O)OCC=O", "product": "COC(=O)C(N)[C]=O + [O]CC=O", "bond_dissociation_enthalpy_ev": 4.303}
{"substituent": "trifluoromethyl", "molecule": "NC(C(=O)OCC=O)C(F)(F)F", "product": "NC([C]=O)C(F)(F)F + [O]CC=O", "bond_dissociation_enthalpy_ev": 4.340}
{"substituent": "isopropyl", "molecule": "CC(C)C(N)C(=O)OCC=O", "product": "CC(C)C(N)[C]=O + [O]CC=O", "bond_dissociation_enthalpy_ev": 4.307}
{"substituent": "carbamoyl", "molecule": "NC(=O)C(N)C(=O)OCC=O", "product": "NC(=O)C(N)[C]=O + [O]CC=O", "bond_dissociation_enthalpy_ev": 4.431}
{"substituent": "methylthio", "molecule": "CSC(N)C(=O)OCC=O", "product": "CSC(N)[C]=O + [O]CC=O", "bond_dissociation_enthalpy_ev": 4.376}
{"substituent": "formyl", "molecule": "NC(C=O)C(=O)OCC=O", "product": "NC([C]=O)C=O + [O]CC=O", "bond_dissociation_enthalpy_ev": 4.367}
{"substituent": "dimethylamino", "molecule": "CN(C)C(N)C(=O)OCC=O", "product": "CN(C)C(N)[C]=O + [O]CC=O", "bond_dissociation_enthalpy_ev": 4.342}
{"substituent": "cyclopropyl", "molecule": "NC(C(=O)OCC=O)C1CC1", "product": "NC([C]=O)C1CC1 + [O]CC=O", "bond_dissociation_enthalpy_ev": 4.327}
{"substituent": "benzyl", "molecule": "NC(Cc1ccccc1)C(=O)OCC=O", "product": "NC([C]=O)Cc1ccccc1 + [O]CC=O", "bond_dissociation_enthalpy_ev": 4.316}
{"substituent": "acetyl", "molecule": "CC(=O)C(N)C(=O)OCC=O", "product": "CC(=O)C(N)[C]=O + [O]CC=O", "bond_dissociation_enthalpy_ev": 4.393}
{"substituent": "bromo", "molecule": "NC(Br)C(=O)OCC=O", "product": "NC(Br)[C]=O + [O]CC=O", "bond_dissociation_enthalpy_ev": 4.387}
{"substituent": "chloro", "molecule": "NC(Cl)C(=O)OCC=O", "product": "NC(Cl)[C]=O + [O]CC=O", "bond_dissociation_enthalpy_ev": 4.372}
{"substituent": "acetoxy", "molecule": "CC(=O)OC(N)C(=O)OCC=O", "product": "CC(=O)OC(N)[C]=O + [O]CC=O", "bond_dissociation_enthalpy_ev": 4.387}
{"substituent": "methylsulfonyl", "molecule": "CS(=O)(=O)C(N)C(=O)OCC=O", "product": "CS(=O)(=O)C(N)[C]=O + [O]CC=O", "bond_dissociation_enthalpy_ev": 4.408}
{"substituent": "cyano", "molecule": "N#CC(N)C(=O)OCC=O", "product": "N#CC(N)[C]=O + [O]CC=O", "bond_dissociation_enthalpy_ev": 4.369}
{"substituent": "hydroxymethyl", "molecule": "NC(CO)C(=O)OCC=O", "product": "NC([C]=O)CO + [O]CC=O", "bond_dissociation_enthalpy_ev": 4.350}